# Bonds broken and formed (computed, isolated molecules, 298.15 K, bond dissociation enthalpies in kcal/mol, machine-learned potential, ±0.5 kcal/mol)

CC(=O)NCC(=O)C(=O)CCC(=O)O + hydrogen ([H][H]) -> acetic acid (CC(=O)O) + CC(=O)NCC(=O)C(C)=O: ΔH -8.8 kcal/mol
  broken: C-C in CC(=O)NCC(=O)C(=O)CCC(=O)O 80.7, H-H in hydrogen ([H][H]) 104.1
  formed: C-H in acetic acid (CC(=O)O) 98.6, C-H in CC(=O)NCC(=O)C(C)=O 95.0

C=Cc1cocc1Cl + hydrogen fluoride (F) -> C=CF + Clc1ccoc1: ΔH 15.2 kcal/mol
  broken: C-C in C=Cc1cocc1Cl 124.4, F-H in hydrogen fluoride (F) 136.3
  formed: C-F in C=CF 124.1, C-H in Clc1ccoc1 121.4

OCc1ncccc1F + hydrogen chloride (Cl) -> OCc1ncccc1Cl + hydrogen fluoride (F): ΔH -4.8 kcal/mol
  broken: C-F in OCc1ncccc1F 125.4, Cl-H in hydrogen chloride (Cl) 103.0
  formed: C-Cl in OCc1ncccc1Cl 96.9, F-H in hydrogen fluoride (F) 136.3